Tautomeric equilibria (calculated, gas phase, 298.15 K, from a machine-learned potential, ±1.7 kJ/mol)

tautomer A	tautomer B	ΔH (A to B) (kJ/mol)	ΔG (A to B) (kJ/mol)	B at equilibrium (%)
O=[N+]([O-])C1C=CCOO1	[O-][N+](O)=C1C=CCOO1	41.7	40.9	<1